Heats of reaction (computed, isolated molecules, 298.15 K, ±0.8 kcal/mol)

reaction: reaction enthalpy (kcal/mol)
CCc1cc(C=O)cc(-c2ccccc2)c1 + C#N (hydrogen cyanide) = CCc1cc(-c2ccccc2)cc(C(O)C#N)c1: -9.1
CCc1cc(C=O)cc(-c2ccccc2)c1 + ClCl (chlorine) = CCc1cc(C=O)cc(-c2ccc(Cl)cc2)c1 + Cl (hydrogen chloride): -29.2
C#Cc1ccc2cc(C(=O)OC)oc2c1 + C (methane) = C#Cc1ccc2cc(C)oc2c1 + COC=O (methyl formate): 4.4
C#Cc1ccc2cc(C(=O)OC)oc2c1 + ClCl (chlorine) = C#Cc1cc(Cl)c2cc(C(=O)OC)oc2c1 + Cl (hydrogen chloride): -28.7
OCC1CCCC1C(F)(F)F + ClCl (chlorine) = OCC1CC(Cl)CC1C(F)(F)F + Cl (hydrogen chloride): -31.4
OCC1CCCC1C(F)(F)F + ClCl (chlorine) = OCC1(Cl)CCCC1C(F)(F)F + Cl (hydrogen chloride): -29.8
CC(=O)N=CP(C)C + ClCl (chlorine) = CC(=O)N=CP(C)CCl + Cl (hydrogen chloride): -25.7
CC(=O)N=CP(C)C + ClCl (chlorine) = CP(C)C=NC(=O)CCl + Cl (hydrogen chloride): -24.3
FCNCCc1ccccc1 + O[N+](=O)[O-] (nitric acid) = O=[N+]([O-])c1ccccc1CCNCF + O (water): -28.1
FCNCCc1ccccc1 + C (methane) = CCc1ccccc1 (ethylbenzene) + CNCF: 5.4
CC(C)(C)c1cocc1CO + ClCl (chlorine) = CC(C)(C)c1coc(Cl)c1CO + Cl (hydrogen chloride): -27.6
CC(C)(C)c1cocc1CO + O[N+](=O)[O-] (nitric acid) = CC(C)(C)c1coc([N+](=O)[O-])c1CO + O (water): -27.6